# Conformers of c1cc(OCC[C@]2(O[C@H]3CCCC[C@H]4CC[C@H]43)CCN2)nnn1, computed (isolated molecules, atoms numbered as in the SMILES, hydrogens last, ±0.4 kJ/mol)

conformer	shape	ΔE (kJ/mol)
1	C2-C3-O4-C5 -170°; C3-O4-C5-C6 108°; O4-C5-C6-C7 -76°; C5-C6-C7-O8 63°; C6-C7-O8-C9 178°	0.00
2	C2-C3-O4-C5 180°; C3-O4-C5-C6 -179°; O4-C5-C6-C7 -173°; C5-C6-C7-O8 -61°; C6-C7-O8-C9 179°	4.82
3	C2-C3-O4-C5 179°; C3-O4-C5-C6 -79°; O4-C5-C6-C7 -168°; C5-C6-C7-O8 -162°; C6-C7-O8-C9 -64°	7.35
4	C2-C3-O4-C5 -178°; C3-O4-C5-C6 178°; O4-C5-C6-C7 -72°; C5-C6-C7-O8 -165°; C6-C7-O8-C9 178°	11.93
5	C2-C3-O4-C5 179°; C3-O4-C5-C6 -177°; O4-C5-C6-C7 72°; C5-C6-C7-O8 51°; C6-C7-O8-C9 78°	15.15